**Bond strengths (computed, isolated molecules, 298.15 K, ±0.03 eV)**

**O=C(C[N+](=O)[O-])Nc1cccc(C(F)(F)F)c1**

bond	radicals formed	bond dissociation enthalpy (eV)
C-F	O=C(C[N+](=O)[O-])Nc1cccc([C](F)F)c1 + [F]	5.160
C-H	O=C(C[N+](=O)[O-])Nc1[c]c(C(F)(F)F)ccc1 + [H]	4.990
C-H	O=C(C[N+](=O)[O-])Nc1cc[c]c(C(F)(F)F)c1 + [H]	4.986
C-H	O=C(C[N+](=O)[O-])Nc1[c]ccc(C(F)(F)F)c1 + [H]	4.934
C-H	O=C(C[N+](=O)[O-])Nc1c[c]cc(C(F)(F)F)c1 + [H]	4.919
C-N	[NH]C(=O)C[N+](=O)[O-] + FC(F)(F)c1c[c]ccc1	4.900
C-C	O=C(C[N+](=O)[O-])Nc1c[c]ccc1 + F[C](F)F	4.771
N-H	O=C(C[N+](=O)[O-])[N]c1cccc(C(F)(F)F)c1 + [H]	4.310
C-H	O=C([CH][N+](=O)[O-])Nc1cccc(C(F)(F)F)c1 + [H]	4.139
C-N	O=[C]C[N+](=O)[O-] + [NH]c1cccc(C(F)(F)F)c1	3.777
C-C	O=[C]Nc1cccc(C(F)(F)F)c1 + [CH2][N+](=O)[O-]	3.687
C-N	[CH2]C(=O)Nc1cccc(C(F)(F)F)c1 + O=[N+][O-]	2.345

**O=C(C[N+](=O)[O-])Nc1cccc(C2CC2)c1**

bond	radicals formed	bond dissociation enthalpy (eV)
C-H	O=C(C[N+](=O)[O-])Nc1[c]ccc(C2CC2)c1 + [H]	4.946
C-H	O=C(C[N+](=O)[O-])Nc1[c]c(C2CC2)ccc1 + [H]	4.906
C-N	[NH]C(=O)C[N+](=O)[O-] + [c]1cccc(C2CC2)c1	4.906
C-C	O=C(C[N+](=O)[O-])Nc1c[c]ccc1 + [CH]1CC1	4.899
C-H	O=C(C[N+](=O)[O-])Nc1cc[c]c(C2CC2)c1 + [H]	4.896
C-H	O=C(C[N+](=O)[O-])Nc1c[c]cc(C2CC2)c1 + [H]	4.886
C-H	O=C(C[N+](=O)[O-])Nc1cccc(C2[CH]C2)c1 + [H]	4.693
N-H	O=C(C[N+](=O)[O-])[N]c1cccc(C2CC2)c1 + [H]	4.267
C-H	O=C(C[N+](=O)[O-])Nc1cccc([C]2CC2)c1 + [H]	4.242
C-H	O=C([CH][N+](=O)[O-])Nc1cccc(C2CC2)c1 + [H]	4.123
C-N	O=[C]C[N+](=O)[O-] + [NH]c1cccc(C2CC2)c1	3.764
C-C	O=[C]Nc1cccc(C2CC2)c1 + [CH2][N+](=O)[O-]	3.670
C-N	[CH2]C(=O)Nc1cccc(C2CC2)c1 + O=[N+][O-]	2.369

**O=C(C[N+](=O)[O-])Nc1cccc(Cl)c1**

bond	radicals formed	bond dissociation enthalpy (eV)
C-H	O=C(C[N+](=O)[O-])Nc1cc[c]c(Cl)c1 + [H]	5.000
C-H	O=C(C[N+](=O)[O-])Nc1[c]c(Cl)ccc1 + [H]	4.990
C-H	O=C(C[N+](=O)[O-])Nc1[c]ccc(Cl)c1 + [H]	4.954
C-H	O=C(C[N+](=O)[O-])Nc1c[c]cc(Cl)c1 + [H]	4.905
C-N	[NH]C(=O)C[N+](=O)[O-] + Clc1c[c]ccc1	4.887
N-H	O=C(C[N+](=O)[O-])[N]c1cccc(Cl)c1 + [H]	4.251
C-Cl	O=C(C[N+](=O)[O-])Nc1c[c]ccc1 + [Cl]	4.188
C-H	O=C([CH][N+](=O)[O-])Nc1cccc(Cl)c1 + [H]	4.137
C-N	O=[C]C[N+](=O)[O-] + [NH]c1cccc(Cl)c1	3.765
C-C	O=[C]Nc1cccc(Cl)c1 + [CH2][N+](=O)[O-]	3.688
C-N	[CH2]C(=O)Nc1cccc(Cl)c1 + O=[N+][O-]	2.355

**O=C(C[N+](=O)[O-])Nc1cccc(O)c1**

bond	radicals formed	bond dissociation enthalpy (eV)
C-H	O=C(C[N+](=O)[O-])Nc1cc[c]c(O)c1 + [H]	4.978
C-H	O=C(C[N+](=O)[O-])Nc1[c]ccc(O)c1 + [H]	4.972
C-H	O=C(C[N+](=O)[O-])Nc1[c]c(O)ccc1 + [H]	4.939
C-N	[NH]C(=O)C[N+](=O)[O-] + Oc1c[c]ccc1	4.930
C-H	O=C(C[N+](=O)[O-])Nc1c[c]cc(O)c1 + [H]	4.907
C-O	O=C(C[N+](=O)[O-])Nc1c[c]ccc1 + [OH]	4.868
N-H	O=C(C[N+](=O)[O-])[N]c1cccc(O)c1 + [H]	4.297
C-H	O=C([CH][N+](=O)[O-])Nc1cccc(O)c1 + [H]	4.130
O-H	[O]c1cccc(NC(=O)C[N+](=O)[O-])c1 + [H]	3.867
C-N	O=[C]C[N+](=O)[O-] + [NH]c1cccc(O)c1	3.773
C-C	O=[C]Nc1cccc(O)c1 + [CH2][N+](=O)[O-]	3.689
C-N	[CH2]C(=O)Nc1cccc(O)c1 + O=[N+][O-]	2.357

**O=C(C[N+](=O)[O-])Nc1cccc(S)c1**

bond	radicals formed	bond dissociation enthalpy (eV)
C-H	O=C(C[N+](=O)[O-])Nc1[c]ccc(S)c1 + [H]	4.956
C-H	O=C(C[N+](=O)[O-])Nc1cc[c]c(S)c1 + [H]	4.942
C-H	O=C(C[N+](=O)[O-])Nc1[c]c(S)ccc1 + [H]	4.913
C-N	[NH]C(=O)C[N+](=O)[O-] + Sc1c[c]ccc1	4.908
C-H	O=C(C[N+](=O)[O-])Nc1c[c]cc(S)c1 + [H]	4.906
N-H	O=C(C[N+](=O)[O-])[N]c1cccc(S)c1 + [H]	4.253
C-H	O=C([CH][N+](=O)[O-])Nc1cccc(S)c1 + [H]	4.133
C-S	O=C(C[N+](=O)[O-])Nc1c[c]ccc1 + [SH]	3.817
C-N	O=[C]C[N+](=O)[O-] + [NH]c1cccc(S)c1	3.775
C-C	O=[C]Nc1cccc(S)c1 + [CH2][N+](=O)[O-]	3.691
S-H	O=C(C[N+](=O)[O-])Nc1cccc([S])c1 + [H]	3.524
C-N	[CH2]C(=O)Nc1cccc(S)c1 + O=[N+][O-]	2.359

**O=C(C[N+](=O)[O-])Nc1cccc([N+](=O)[O-])c1**

bond	radicals formed	bond dissociation enthalpy (eV)
C-H	O=C(C[N+](=O)[O-])Nc1[c]c([N+](=O)[O-])ccc1 + [H]	5.053
C-H	O=C(C[N+](=O)[O-])Nc1cc[c]c([N+](=O)[O-])c1 + [H]	5.047
C-H	O=C(C[N+](=O)[O-])Nc1[c]ccc([N+](=O)[O-])c1 + [H]	4.964
C-H	O=C(C[N+](=O)[O-])Nc1c[c]cc([N+](=O)[O-])c1 + [H]	4.926
C-N	[NH]C(=O)C[N+](=O)[O-] + O=[N+]([O-])c1c[c]ccc1	4.896
N-H	O=C(C[N+](=O)[O-])[N]c1cccc([N+](=O)[O-])c1 + [H]	4.305
C-H	O=C([CH][N+](=O)[O-])Nc1cccc([N+](=O)[O-])c1 + [H]	4.144
C-N	O=[C]C[N+](=O)[O-] + [NH]c1cccc([N+](=O)[O-])c1	3.785
C-C	O=[C]Nc1cccc([N+](=O)[O-])c1 + [CH2][N+](=O)[O-]	3.686
C-N	O=C(C[N+](=O)[O-])Nc1c[c]ccc1 + O=[N+][O-]	3.156
C-N	[CH2]C(=O)Nc1cccc([N+](=O)[O-])c1 + O=[N+][O-]	2.329

**O=C(Cc1ccccc1)Nc1cccc(CO)c1**

bond	radicals formed	bond dissociation enthalpy (eV)
C-H	O=C(Cc1ccccc1)Nc1[c]ccc(CO)c1 + [H]	4.925
C-H	O=C(Cc1ccccc1)Nc1cc[c]c(CO)c1 + [H]	4.914
C-H	O=C(Cc1ccccc1)Nc1[c]c(CO)ccc1 + [H]	4.913
C-H	O=C(Cc1cc[c]cc1)Nc1cccc(CO)c1 + [H]	4.903
C-H	O=C(Cc1[c]cccc1)Nc1cccc(CO)c1 + [H]	4.894
C-H	O=C(Cc1c[c]ccc1)Nc1cccc(CO)c1 + [H]	4.889
C-H	O=C(Cc1ccccc1)Nc1c[c]cc(CO)c1 + [H]	4.881
C-N	[NH]C(=O)Cc1ccccc1 + OCc1c[c]ccc1	4.847
O-H	[O]Cc1cccc(NC(=O)Cc2ccccc2)c1 + [H]	4.543
C-C	[CH2]C(=O)Nc1cccc(CO)c1 + [c]1ccccc1	4.340
C-C	O=C(Cc1ccccc1)Nc1c[c]ccc1 + [CH2]O	4.306
N-H	O=C(Cc1ccccc1)[N]c1cccc(CO)c1 + [H]	4.262
C-H	O=C([CH]c1ccccc1)Nc1cccc(CO)c1 + [H]	3.863
C-N	O=[C]Cc1ccccc1 + [NH]c1cccc(CO)c1	3.705
C-H	O=C(Cc1ccccc1)Nc1cccc([CH]O)c1 + [H]	3.642
C-O	[CH2]c1cccc(NC(=O)Cc2ccccc2)c1 + [OH]	3.542
C-C	O=[C]Nc1cccc(CO)c1 + [CH2]c1ccccc1	3.319

**O=C(O)CC(=O)Nc1cccc(Br)c1**

bond	radicals formed	bond dissociation enthalpy (eV)
C-H	O=C(O)CC(=O)Nc1cc[c]c(Br)c1 + [H]	4.975
C-H	O=C(O)CC(=O)Nc1[c]c(Br)ccc1 + [H]	4.958
C-H	O=C(O)CC(=O)Nc1[c]ccc(Br)c1 + [H]	4.939
C-N	[NH]C(=O)CC(=O)O + Brc1c[c]ccc1	4.894
C-H	O=C(O)CC(=O)Nc1c[c]cc(Br)c1 + [H]	4.887
O-H	[O]C(=O)CC(=O)Nc1cccc(Br)c1 + [H]	4.868
C-O	O=[C]CC(=O)Nc1cccc(Br)c1 + [OH]	4.804
N-H	O=C(O)CC(=O)[N]c1cccc(Br)c1 + [H]	4.457
C-H	O=C(O)[CH]C(=O)Nc1cccc(Br)c1 + [H]	4.008
C-C	O=[C]O + [CH2]C(=O)Nc1cccc(Br)c1	3.879
C-N	O=[C]CC(=O)O + [NH]c1cccc(Br)c1	3.800
C-C	[CH2]C(=O)O + O=[C]Nc1cccc(Br)c1	3.666
C-Br	O=C(O)CC(=O)Nc1c[c]ccc1 + [Br]	3.553